**Bond lengths and angles, computed (gas phase, atoms numbered as in the SMILES, hydrogens last)**

C[Si](C)(C)n1cc(OCn2cccc2)c(S(C)(=O)=O)c1:

bond	length (Å)
C1-Si2	1.855
Si2-C3	1.856
Si2-C4	1.855
Si2-N5	1.778
N5:C6	1.384
C6:C7	1.367
C7-O8	1.366
O8-C9	1.432
C9-N10	1.430
N10:C11	1.373
C11:C12	1.371
C12:C13	1.425
C13:C14	1.372
C7:C15	1.426
C15-S16	1.728
S16-C17	1.764
S16=O18	1.437
S16=O19	1.434
C15:C20	1.375
C20:N5	1.369
C14:N10	1.373

angle	value (degrees)
C1-Si2-C3	111.8
C1-Si2-C4	111.4
C1-Si2-N5	107.7
C3-Si2-C4	112.3
C3-Si2-N5	106.8
C4-Si2-N5	106.5
Si2-N5-C6	125.1
Si2-N5-C20	125.3
C6-N5-C20	108.2
N5-C6-C7	108.8
C6-C7-O8	126.2
C6-C7-C15	107.1
O8-C7-C15	126.7
C7-O8-C9	112.8

N[C@H]([C@H]1COSC1)[N+](=O)[O-]:

bond	length (Å)
N1-C2	1.418
C2-C3	1.522
C3-C4	1.548
C4-O5	1.425
O5-S6	1.664
S6-C7	1.801
C2-N8	1.537
N8=O9	1.221
N8-O10	1.221
C7-C3	1.542

angle	value (degrees)
N1-C2-C3	110.9
N1-C2-N8	112.1
C3-C2-N8	107.1
C2-C3-C4	109.3
C2-C3-C7	113.6
C4-C3-C7	106.8
C3-C4-O5	108.0
C4-O5-S6	106.2
O5-S6-C7	90.8
S6-C7-C3	103.9
C2-N8-O9	116.9
C2-N8-O10	117.5
O9-N8-O10	125.5

C[C@H](c1ccccc1C(=O)O)c1cnnc2c1cnc1ncsc12:

bond	length (Å)
C1-C2	1.529
C2-C3	1.523
C3:C4	1.396
C4:C5	1.388
C5:C6	1.389
C6:C7	1.385
C7:C8	1.400
C8-C9	1.487
C9=O10	1.208
C9-O11	1.348
C2-C12	1.511
C12:C13	1.380
C13:N14	1.356
N14:N15	1.302
N15:C16	1.358
C16:C17	1.407
C17:C18	1.434
C18:N19	1.307
N19:C20	1.360
C20:N21	1.377
N21:C22	1.295
C22:S23	1.737
S23:C24	1.711
C8:C3	1.407
C17:C12	1.411
C24:C20	1.391
C24:C16	1.414

angle	value (degrees)
C1-C2-C3	109.6
C1-C2-C12	113.6
C3-C2-C12	110.8
C2-C3-C4	118.5
C2-C3-C8	123.6
C4-C3-C8	117.9
C3-C4-C5	121.8
C4-C5-C6	119.9
C5-C6-C7	119.3
C6-C7-C8	121.0
C7-C8-C9	118.0
C7-C8-C3	120.0
C9-C8-C3	121.9
C8-C9-O10	126.1

C#CCCSCN(C)C:

bond	length (Å)
C1#C2	1.206
C2-C3	1.462
C3-C4	1.529
C4-S5	1.808
S5-C6	1.847
C6-N7	1.434
N7-C8	1.450
N7-C9	1.452

angle	value (degrees)
C1-C2-C3	177.8
C2-C3-C4	111.4
C3-C4-S5	112.7
C4-S5-C6	100.7
S5-C6-N7	117.2
C6-N7-C8	113.3
C6-N7-C9	112.5
C8-N7-C9	111.2

CS[C@H]1CCNC[C@H](/N=N/[C@]2(C(F)F)N[C@H]2C(=O)OCF)CN1:

bond	length (Å)
C1-S2	1.798
S2-C3	1.828
C3-C4	1.533
C4-C5	1.526
C5-N6	1.463
N6-C7	1.453
C7-C8	1.533
C8-N9	1.466
N9=N10	1.237
N10-C11	1.457
C11-C12	1.502
C12-F13	1.356
C12-F14	1.354
C11-N15	1.450
N15-C16	1.460
C16-C17	1.486
C17=O18	1.203
C17-O19	1.350
O19-C20	1.406
C20-F21	1.361
C8-C22	1.522
C22-N23	1.452
N23-C3	1.442
C16-C11	1.492

angle	value (degrees)
C1-S2-C3	99.0
S2-C3-C4	105.3
S2-C3-N23	111.0
C4-C3-N23	118.1
C3-C4-C5	115.6
C4-C5-N6	114.7
C5-N6-C7	116.4
N6-C7-C8	112.8
C7-C8-N9	105.9
C7-C8-C22	113.8
N9-C8-C22	107.8
C8-N9-N10	113.1
N9-N10-C11	112.8
N10-C11-C12	111.1